## Calculated reaction enthalpies from bond strengths (gas phase, 298.15 K, bond dissociation enthalpies in kcal/mol, from a machine-learned potential, ±0.6 kcal/mol)

Sc1cncc(Cl)c1 + OO -> O + Oc1ncc(Cl)cc1S; broken H-C in Sc1cncc(Cl)c1 107.9, O-O in OO 50.1; formed H-O in O 118.6, C-O in Oc1ncc(Cl)cc1S 115.6; ΔH 158.0 - 234.2 = -76.2 kcal/mol

c1ccc(Cc2cncc(C3CC3)c2)cc1 + OO -> Oc1ccccc1 + OCc1cncc(C2CC2)c1; broken C-C in c1ccc(Cc2cncc(C3CC3)c2)cc1 91.2, O-O in OO 50.1; formed C-O in Oc1ccccc1 111.3, C-O in OCc1cncc(C2CC2)c1 81.6; ΔH 141.3 - 192.9 = -51.6 kcal/mol